Enthalpies of homolysis, computed (gas phase, 298.15 K, from a machine-learned potential, ±1.9 kJ/mol)

**O=C(CBr)NCS**

bond: radicals formed | enthalpy of homolysis (kJ/mol)
C-Br: [CH2]C(=O)NCS + [Br] (bromine atom) | 275
C-S: [CH2]NC(=O)CBr + [SH] (sulfanyl radical) | 287
C-C: O=[C]NCS + [CH2]Br | 366
S-H: O=C(CBr)NC[S] + [H] (hydrogen atom) | 370
C-H: O=C(CBr)N[CH]S + [H] (hydrogen atom) | 385
C-N: [NH]C(=O)CBr + [CH2]S | 387
C-H: O=C([CH]Br)NCS + [H] (hydrogen atom) | 394
C-N: O=[C]CBr + [NH]CS | 407
N-H: O=C(CBr)[N]CS + [H] (hydrogen atom) | 457

**CSc1cccc(Cl)n1**

C-S: [CH3] (methyl radical) + [S]c1cccc(Cl)n1 | 312
C-S: C[S] + Clc1ccc[c]n1 | 358
C-Cl: CSc1ccc[c]n1 + [Cl] (chlorine atom) | 390
C-H: [CH2]Sc1cccc(Cl)n1 + [H] (hydrogen atom) | 397
C-H: CSc1c[c]cc(Cl)n1 + [H] (hydrogen atom) | 471
C-H: CSc1[c]ccc(Cl)n1 + [H] (hydrogen atom) | 479
C-H: CSc1cc[c]c(Cl)n1 + [H] (hydrogen atom) | 483

**COC(=O)C(C)=NO**

N-O: COC(=O)C(C)=[N] + [OH] (hydroxyl radical) | 264
O-H: COC(=O)C(C)=N[O] + [H] (hydrogen atom) | 346
C-O: [CH3] (methyl radical) + CC(=NO)C([O])=O | 367
C-H: [CH2]C(=NO)C(=O)OC + [H] (hydrogen atom) | 374
C-C: CO[C]=O + C[C]=NO | 402
C-O: C[O] (methoxy radical) + CC([C]=O)=NO | 415
C-H: [CH2]OC(=O)C(C)=NO + [H] (hydrogen atom) | 415
C-C: COC(=O)[C]=NO + [CH3] (methyl radical) | 419